Bonds broken and formed, calculated (gas phase, 298.15 K, bond dissociation enthalpies in kJ/mol, ±2 kJ/mol)

CC#CC(C)C(=O)O + CCl -> CC#CC + CC(Cl)C(=O)O
Broken: C-C in CC#CC(C)C(=O)O 477.6, C-Cl in CCl 349.7
Formed: C-C in CC#CC 523.6, C-Cl in CC(Cl)C(=O)O 309.8
ΔH = 827.3 - 833.4 = -6.1 kJ/mol

COC(O)(CC(C)=O)c1ccc(C)cc1 + CCl -> CC(C)=O + COC(O)(CCl)c1ccc(C)cc1
Broken: C-C in COC(O)(CC(C)=O)c1ccc(C)cc1 367.8, C-Cl in CCl 349.7
Formed: C-C in CC(C)=O 352.2, C-Cl in COC(O)(CCl)c1ccc(C)cc1 361.7
ΔH = 717.5 - 713.9 = 3.6 kJ/mol

CSC1CCCC(C(F)(F)F)C1 + F -> CF + FC(F)(F)C1CCCC(S)C1
Broken: C-S in CSC1CCCC(C(F)(F)F)C1 309.4, F-H in F 570.3
Formed: C-F in CF 461.5, S-H in FC(F)(F)C1CCCC(S)C1 367.3
ΔH = 879.7 - 828.8 = 50.9 kJ/mol

CC(CC=O)Oc1ccccc1 + C -> CC=O + CC(C)Oc1ccccc1
Broken: C-C in CC(CC=O)Oc1ccccc1 351.4, C-H in C 438.0
Formed: C-C in CC=O 353.0, C-H in CC(C)Oc1ccccc1 428.2
ΔH = 789.4 - 781.2 = 8.2 kJ/mol

O=[N+]([O-])CC=NCBr + O -> O=[N+]([O-])CC=NCO + Br
Broken: C-Br in O=[N+]([O-])CC=NCBr 236.1, O-H in O 496.4
Formed: C-O in O=[N+]([O-])CC=NCO 357.4, Br-H in Br 364.7
ΔH = 732.5 - 722.1 = 10.4 kJ/mol